Geometry, calculated (gas phase, Å, at the energy minimum)

**CC(=O)O[C@@H]1CCC[C@H]1C=[N+]=[N-], C8H12N2O2**

Rotational constants (GHz): 1.460, 0.638, 0.484

24
CC(=O)O[C@@H]1CCC[C@H]1C=[N+]=[N-] C8H12N2O2
O -1.1887 1.7185 1.5159
H -2.7501 0.1727 0.0777
C 0.0150 1.7832 1.4695
C 1.1354 -1.4834 0.3711
H 1.9782 -2.1690 -1.5390
H -0.4508 -2.0929 -1.7465
H -0.6099 -0.6754 1.4404
C 0.0557 -1.1256 -1.7091
H 0.6887 -2.4647 0.5415
C 0.8358 2.9734 1.8659
O 0.7934 0.7758 1.0405
H 1.9918 -1.3784 1.0335
H 0.1858 3.7415 2.2687
N -3.2762 -1.9603 -2.0786
H -0.4576 0.8403 -0.9974
H 0.0595 -0.7161 -2.7175
H 1.3650 3.3537 0.9942
C 1.4480 -1.3193 -1.1138
N -2.7511 -1.2203 -1.3838
H 2.0566 -0.4268 -1.2697
C -2.1351 -0.3939 -0.6009
C -0.6523 -0.1959 -0.7080
H 1.5804 2.6814 2.6027
C 0.0827 -0.4183 0.6428

**CC(=O)NCNC(=O)[C@@H](N)C(C)(C)C, C9H19N3O2**

Rotational constants (GHz): 1.025, 0.441, 0.403

33
CC(=O)NCNC(=O)[C@@H](N)C(C)(C)C C9H19N3O2
H -1.5601 -0.2883 1.3255
H -0.0495 -3.0635 1.3756
H 2.3427 0.4202 -0.4424
H 2.1175 -3.3076 0.1287
H -0.6408 3.2622 -1.9495
C 1.1594 -1.4049 -0.3252
H -2.2973 3.8767 -1.9791
H -0.8625 2.3289 2.4567
H 3.2768 -1.0170 -0.0424
C 0.0342 -0.9127 -1.2341
C 1.4088 -2.8915 -0.5904
H 0.4888 -3.4753 -0.5581
H -0.3316 2.9526 0.2850
C -1.6898 2.9762 -1.9030
H -0.0827 0.1699 -1.1662
C 0.7972 -1.2119 1.1724
H 2.6979 -0.7833 -1.6943
C -2.0380 2.2674 -0.6193
O 1.2184 1.1328 1.5337
C 2.4455 -0.6435 -0.6423
N -0.2955 -2.1028 1.5660
N -1.2387 2.5525 0.4489
H -0.4496 -2.0359 2.5640
N -0.9330 0.4528 1.5960
H -1.9350 2.3270 -2.7378
H 1.7158 -1.3765 1.7470
H -0.9180 -1.3757 -0.9779
O -2.9950 1.5187 -0.5218
C -1.4115 1.8120 1.6758
H 1.8339 -3.0162 -1.5863
C 0.3949 0.2307 1.4516
H 0.2660 -1.1572 -2.2714
H -2.4691 1.7832 1.9147

**Cc1cc(C)c(C(=O)O/C=C/c2ccccc2)cc1/C=N/O, C18H17NO3**

Rotational constants (GHz): 0.504, 0.103, 0.086

39
Cc1cc(C)c(C(=O)O/C=C/c2ccccc2)cc1/C=N/O C18H17NO3
O -2.0250 -0.7985 -1.2093
H 0.9722 -0.3649 1.1999
C -0.1869 -2.9507 3.0555
C 1.3030 5.2321 -3.9294
C -1.6785 -2.4770 1.1556
C -0.3499 3.0044 -4.0960
H 0.1453 -3.1872 5.1611
C 1.2911 4.2920 -2.9054
C 0.4854 5.0625 -5.0391
H -2.7227 -3.1661 -0.5926
O 3.5595 -1.4503 4.7432
H -1.1887 0.9495 -2.3362
C 0.4871 2.2172 -1.8545
H 1.2531 2.3625 -1.1023
C 0.6616 -1.9032 2.6469
C -2.9367 -2.8508 0.4262
H -3.6168 -2.0053 0.3490
C -0.3398 3.9427 -5.1170
H 3.8166 -1.9511 5.5204
H -0.7047 -4.5370 4.3835
H -1.9811 -4.0014 2.6110
H 0.4935 5.7890 -5.8388
H -0.9725 3.7976 -5.9813
H 1.0424 -4.3065 4.1742
C -1.1158 -0.6211 -0.4401
H -3.4360 -3.6620 0.9520
O -0.2110 0.3873 -0.5915
C 0.4630 3.1683 -2.9673
C -1.3266 -3.1981 2.2965
H -0.9866 2.1351 -4.1844
H 2.4422 -0.6606 2.8890
C -0.8224 -1.4349 0.7628
H 1.9511 6.0941 -3.8585
C 0.3227 -1.1688 1.5128
N 2.3655 -2.0753 4.3585
C 1.8975 -1.5004 3.3163
H 1.9294 4.4290 -2.0422
C 0.0839 -3.7976 4.2615
C -0.3646 1.2053 -1.6899

**Cc1cc(C)c(C(=O)O/C=C\c2ccccc2)cc1/C=N/O, C18H17NO3**

Rotational constants (GHz): 0.339, 0.184, 0.121

39
Cc1cc(C)c(C(=O)O/C=C\c2ccccc2)cc1/C=N/O C18H17NO3
C 0.2207 0.9065 -0.4789
H -0.0095 -1.4613 3.5244
H -1.4066 -4.6864 -0.7455
H -1.6861 -2.8986 -2.3105
C 0.7541 2.1162 -0.0399
C -1.0703 -0.5177 -2.0528
O -1.5767 -0.7837 -3.1107
H -1.1245 1.3571 -4.4456
H 0.9394 -3.5179 4.5227
H 0.6849 4.9181 0.5767
H 0.4141 0.0137 0.0980
C -0.5524 -2.4085 1.6838
C -0.7927 1.9529 -2.4084
C -0.0118 -2.3856 2.9631
H -1.7189 2.9741 -4.0319
C -1.1234 -3.6961 -0.4139
C -0.0573 -4.7554 1.5309
H 0.8888 -5.6368 3.2379
C -1.6030 1.9539 -3.6722
C 0.5104 3.2795 -0.7961
N 2.0808 3.0663 1.7476
H -0.0795 -5.6832 0.9741
H 0.7221 5.3739 -1.1380
C -0.5438 0.8042 -1.6406
C 0.4888 -4.7298 2.8071
H 3.1076 3.4927 3.2422
H -0.9778 -1.5089 1.2672
O -0.9114 -1.4368 -1.0559
C -1.2844 -2.7326 -1.3241
C 1.0375 4.6282 -0.4115
H -2.5877 1.5196 -3.5136
H -0.4444 4.0496 -2.5334
O 2.7390 2.6678 2.9188
C 1.5295 2.0515 1.1979
H 1.6311 1.0749 1.6684
H 2.1247 4.6199 -0.3551
C -0.5737 -3.5962 0.9411
C -0.2549 3.1560 -1.9518
C 0.5174 -3.5415 3.5282

**Cc1cc(C)c(C(=O)O/C=C\c2ccccc2)cc1/C=N\O, C18H17NO3**

Rotational constants (GHz): 0.423, 0.184, 0.133

39
Cc1cc(C)c(C(=O)O/C=C\c2ccccc2)cc1/C=N\O C18H17NO3
C 1.5199 -2.5146 -1.3066
C -2.1098 5.1161 0.5322
O 0.3226 -0.7762 -3.3572
H -0.8962 1.1343 -3.6052
H -1.7267 3.2761 -2.9837
C -0.7034 2.7276 0.2708
H 2.9540 -3.5195 -2.5217
C 0.5859 -1.4910 -1.0821
C 0.3550 -2.1414 1.2531
C -2.0455 4.4725 -0.6959
O -0.3825 0.5579 -1.6788
H -2.5423 4.9057 -1.5544
H 0.8812 -4.7279 2.4784
H 2.5805 -4.1094 -0.3714
C -0.8813 1.4677 -2.5800
H -1.5068 5.0712 2.5941
H 2.5061 -4.7605 1.8030
C -1.3486 3.2672 -0.8511
C -1.3230 2.6657 -2.1862
H 2.0761 -3.5544 3.0152
O -0.9264 0.1160 2.3702
C 0.1816 -0.5793 -2.1792
C 1.7117 -4.1028 2.1474
H 1.4588 -3.0951 -3.3729
C 1.2912 -3.1724 1.0433
C 1.8495 -3.3245 -0.2215
N -0.8626 -1.0373 3.1553
H -0.2125 -2.8770 3.2318
C -0.7621 3.3785 1.4968
C 2.1815 -2.7612 -2.6315
H -1.4088 0.7241 2.9357
C 0.0217 -1.3144 0.1807
H 2.6310 -1.8528 -3.0273
H -0.6996 -0.5307 0.3235
C -1.4661 4.5702 1.6373
H -0.1486 1.8075 0.1878
H -0.2401 2.9535 2.3438
C -0.2590 -2.0135 2.5815
H -2.6564 6.0440 0.6247

**CCO[C@@]12C[C@H](C)CS[C@@H]1C2, C9H16OS**

Rotational constants (GHz): 1.304, 0.701, 0.561

27
CCO[C@@]12C[C@H](C)CS[C@@H]1C2 C9H16OS
S 2.0696 0.0397 1.8070
H 1.1742 1.2518 -0.6224
H -1.3581 1.5844 1.2043
H -1.5604 1.3742 -0.5382
C 0.3649 -0.4763 1.8037
H 0.4975 -1.6658 -1.1514
C 0.2186 -0.6611 -0.8210
H -0.9098 -2.2752 2.0631
C -0.1024 -1.8724 1.4698
C -0.4297 -0.7389 0.5508
C 2.0072 0.2336 -2.3223
C -3.4100 1.3677 0.5644
C 2.5114 -0.2505 0.0773
H 2.7192 -1.3103 -0.0899
H 2.3102 -0.7730 -2.6168
H -3.5815 2.4364 0.4434
H 2.8770 0.8848 -2.4059
C -1.9388 1.0579 0.4395
H -3.9764 0.8356 -0.1970
H -0.5387 -0.3076 -1.5224
C 1.4531 0.2323 -0.9041
H 3.4458 0.2945 -0.0572
H 1.2556 0.5770 -3.0333
H 0.6383 -2.5825 1.1283
H -3.7783 1.0645 1.5424
H -0.1872 0.0223 2.5883
O -1.7716 -0.3429 0.5996